Distorted molecules, computed positions (Å) and forces (meV/Å, ±9). Atoms in the order of the SMILES, hydrogens last

CC[C@H](CC(C)=O)N=O:

Energy above the relaxed shape: 519 meV

C1: at (2.719, -0.797, 0.293); force (-1, -15, 27)
C2: at (1.204, -0.812, 0.433); force (93, 200, -40)
C3: at (0.504, -0.091, -0.713); force (1349, 2923, -575)
C4: at (-0.998, 0.012, -0.512); force (52, 149, -39)
C5: at (-1.392, 1.034, 0.535); force (33, 69, 55)
C6: at (-2.863, 1.117, 0.850); force (-1, -13, -52)
O7: at (-0.578, 1.749, 1.075); force (-64, -26, 5)
N8: at (0.698, -0.925, -1.932); force (139, 392, 10)
O9: at (1.296, -0.363, -2.818); force (-50, -153, -31)
H10: at (3.039, -1.280, -0.630); force (2, 2, -5)
H11: at (3.093, 0.226, 0.284); force (-17, -2, -11)
H12: at (3.189, -1.320, 1.123); force (4, -16, 11)
H13: at (0.834, -1.840, 0.467); force (-20, 2, -27)
H14: at (0.909, -0.325, 1.361); force (-1, 1, 1)
H15: at (1.029, 1.088, -0.926); force (-1566, -3503, 626)
H16: at (-1.493, 0.301, -1.444); force (11, -6, 0)
H17: at (-1.419, -0.959, -0.239); force (28, -5, 6)
H18: at (-3.208, 0.165, 1.255); force (-2, -8, 6)
H19: at (-3.044, 1.910, 1.567); force (3, 15, 16)
H20: at (-3.432, 1.303, -0.062); force (7, -8, 17)

C=CC[C@H](CC=O)C(C)=O:

Energy above the relaxed shape: 1464 meV

C1: at (-0.267, -1.514, -2.896); force (2745, -2772, -1599)
C2: at (0.486, -0.824, -2.087); force (3210, 337, 1424)
C3: at (0.051, 0.310, -1.288); force (-2293, 1992, 1215)
C4: at (0.193, 0.109, 0.277); force (-1612, -2553, -2568)
C5: at (-0.722, -1.073, 0.694); force (-1330, 2918, 1281)
C6: at (-0.536, -1.368, 2.146); force (3080, 2624, 4419)
O7: at (0.281, -0.751, 3.011); force (-3764, -2806, -4758)
C8: at (-0.219, 1.354, 0.897); force (593, 2038, 2516)
C9: at (0.945, 2.232, 1.377); force (-1762, 1490, 1512)
O10: at (-1.364, 1.673, 1.152); force (63, -441, -635)
H11: at (0.249, -2.348, -3.465); force (-1029, 977, 683)
H12: at (-1.256, -1.329, -3.079); force (-2280, 532, -366)
H13: at (1.598, -1.085, -1.889); force (-1884, 149, -690)
H14: at (0.593, 1.250, -1.463); force (164, -349, -531)
H15: at (-1.055, 0.576, -1.510); force (1620, -500, 395)
H16: at (1.213, -0.147, 0.457); force (720, 46, 430)
H17: at (-1.858, -0.714, 0.592); force (2302, -866, 126)
H18: at (-0.571, -1.949, 0.127); force (104, -1005, -789)
H19: at (-1.206, -2.107, 2.583); force (42, -254, 50)
H20: at (1.619, 2.403, 0.580); force (1033, 17, -729)
H21: at (0.524, 3.270, 1.697); force (707, -1901, -445)
H22: at (1.446, 1.748, 2.257); force (-430, 328, -944)